Bonds broken and formed, computed (isolated molecules, 298.15 K, bond dissociation enthalpies in kJ/mol, from a machine-learned potential, ±3 kJ/mol)

CC(=O)OC(=O)CCc1ccccc1 + BrBr (bromine) -> CC(=O)OC(=O)CBr + BrCc1ccccc1
Broken: C-C in CC(=O)OC(=O)CCc1ccccc1 310.1, Br-Br in BrBr (bromine) 192.5
Formed: C-Br in CC(=O)OC(=O)CBr 262.7, C-Br in BrCc1ccccc1 244.8
ΔH = 502.6 - 507.5 = -4.9 kJ/mol